Calculated bonds broken and formed (gas phase, 298.15 K, bond dissociation enthalpies in kJ/mol, machine-learned potential, ±2 kJ/mol):

CC#CCC(N)(O)OC + hydrogen ([H][H]) -> CC#CCC(N)O + methanol (CO): ΔH -22.3 kJ/mol
  broken: C-O in CC#CCC(N)(O)OC 376.6, H-H in hydrogen ([H][H]) 435.4
  formed: C-H in CC#CCC(N)O 396.2, O-H in methanol (CO) 438.1